Geometry, calculated (isolated molecules, Å, at the energy minimum)

COC[C@@H]1CCC=C[C@@H]1C(F)(F)F, C9H13F3O

Rotational constants (GHz): 1.057, 0.628, 0.475

26
C9H13F3O
C 1.11 0.16 3.15
O 1.17 -0.42 1.87
C -0.02 -0.20 1.14
C 0.12 -0.90 -0.20
C 1.42 -0.50 -0.91
C 1.48 1.00 -1.17
C 0.20 1.51 -1.74
C -0.94 0.81 -1.74
C -1.03 -0.58 -1.17
C -2.41 -0.81 -0.59
F -2.50 -2.00 0.02
F -3.35 -0.78 -1.55
F -2.76 0.12 0.32
H 0.29 -0.26 3.74
H 2.05 -0.04 3.65
H 0.97 1.25 3.08
H -0.18 0.88 1.02
H -0.87 -0.60 1.70
H 0.13 -1.97 -0.02
H 1.47 -1.04 -1.86
H 2.27 -0.82 -0.30
H 2.30 1.22 -1.85
H 1.71 1.53 -0.24
H 0.20 2.51 -2.16
H -1.83 1.23 -2.18
H -0.98 -1.30 -1.99

COC[C@@H]1CCC=C[C@H]1C(F)(F)F, C9H13F3O

Rotational constants (GHz): 0.977, 0.633, 0.483

26
C9H13F3O
C 0.38 -1.05 -3.31
O 0.86 -0.62 -2.05
C -0.02 -0.99 -1.01
C 0.54 -0.50 0.31
C -0.29 -1.02 1.48
C -1.71 -0.47 1.46
C -1.74 1.00 1.18
C -0.70 1.68 0.68
C 0.61 1.04 0.30
C 1.73 1.57 1.17
F 1.60 1.24 2.46
F 2.92 1.11 0.77
F 1.79 2.91 1.11
H -0.59 -0.61 -3.54
H 1.11 -0.74 -4.05
H 0.28 -2.14 -3.34
H -1.01 -0.55 -1.20
H -0.14 -2.08 -0.98
H 1.56 -0.89 0.38
H -0.30 -2.11 1.45
H 0.20 -0.73 2.41
H -2.19 -0.66 2.42
H -2.32 -0.99 0.72
H -2.66 1.53 1.38
H -0.79 2.74 0.51
H 0.88 1.36 -0.71

COC[C@@H]1CCC=C[C@@H]1N, C8H15NO

Rotational constants (GHz): 2.617, 0.824, 0.700

25
C8H15NO
C -0.41 2.87 2.09
O -0.51 1.54 1.66
C 0.48 1.22 0.71
C 0.35 -0.23 0.31
C 1.34 -0.58 -0.80
C 1.35 -2.08 -1.05
C -0.05 -2.61 -1.17
C -1.13 -1.94 -0.77
C -1.09 -0.59 -0.12
N -1.75 0.36 -1.01
H -1.19 3.04 2.82
H -0.54 3.57 1.26
H 0.56 3.06 2.55
H 1.48 1.39 1.14
H 0.39 1.87 -0.17
H 0.58 -0.85 1.18
H 2.34 -0.23 -0.53
H 1.06 -0.05 -1.71
H 1.91 -2.31 -1.96
H 1.87 -2.59 -0.24
H -0.17 -3.60 -1.61
H -2.11 -2.37 -0.92
H -1.70 -0.62 0.78
H -1.84 1.26 -0.56
H -1.23 0.48 -1.87

COC[C@@H]1CCC=C[C@H]1NC(C)=O, C10H17NO2

Rotational constants (GHz): 1.239, 0.594, 0.447

30
C10H17NO2
C -2.23 -2.04 1.17
O -0.98 -1.63 0.69
C -0.50 -0.51 1.41
C 0.73 0.06 0.72
C 1.54 0.93 1.68
C 2.88 1.33 1.06
C 2.71 1.78 -0.36
C 1.59 1.60 -1.06
C 0.37 0.90 -0.52
N -0.24 0.12 -1.57
C -1.59 -0.06 -1.62
C -2.06 -1.14 -2.57
O -2.37 0.60 -0.96
H -2.52 -2.93 0.61
H -2.98 -1.26 1.03
H -2.18 -2.30 2.24
H -0.25 -0.81 2.43
H -1.29 0.26 1.46
H 1.34 -0.79 0.40
H 1.71 0.39 2.61
H 0.97 1.82 1.92
H 3.34 2.12 1.64
H 3.57 0.48 1.09
H 3.55 2.29 -0.83
H 1.51 1.98 -2.07
H -0.38 1.63 -0.23
H 0.33 -0.59 -2.01
H -3.02 -0.85 -2.99
H -2.18 -2.05 -2.00
H -1.34 -1.32 -3.37

COC[C@@H]1CCC=C[C@H]1S(C)(=O)=O, C9H16O3S

Rotational constants (GHz): 0.892, 0.587, 0.441

29
C9H16O3S
C -1.50 1.78 -2.67
O -1.25 0.76 -1.72
C -0.81 1.30 -0.49
C -0.52 0.15 0.45
C -0.23 0.64 1.87
C 1.05 1.47 1.94
C 2.17 0.81 1.21
C 2.00 -0.17 0.31
C 0.65 -0.68 -0.10
S 0.53 -2.42 0.36
C -0.81 -3.01 -0.63
O 0.15 -2.53 1.74
O 1.73 -3.07 -0.11
H -2.29 2.45 -2.32
H -1.83 1.29 -3.59
H -0.60 2.36 -2.87
H -1.59 1.94 -0.06
H 0.09 1.91 -0.65
H -1.42 -0.47 0.48
H -0.13 -0.23 2.52
H -1.08 1.23 2.23
H 0.89 2.47 1.53
H 1.34 1.62 2.98
H 3.18 1.15 1.41
H 2.85 -0.62 -0.18
H 0.59 -0.71 -1.19
H -0.57 -2.87 -1.68
H -1.73 -2.49 -0.36
H -0.89 -4.07 -0.40

COC[C@@H]1CCC=C[C@H]1c1ccc(C)cc1, C15H20O

Rotational constants (GHz): 0.765, 0.359, 0.268

36
C15H20O
C 0.94 1.80 -3.21
O 1.17 0.68 -2.39
C 1.42 1.07 -1.06
C 1.62 -0.17 -0.20
C 2.85 -0.96 -0.61
C 3.15 -2.06 0.40
C 1.91 -2.81 0.77
C 0.68 -2.38 0.48
C 0.38 -1.08 -0.23
C -0.83 -0.39 0.35
C -0.97 -0.23 1.73
C -2.06 0.45 2.26
C -3.05 0.98 1.44
C -4.24 1.68 2.02
C -2.91 0.81 0.06
C -1.82 0.13 -0.47
H 0.79 1.44 -4.23
H 0.06 2.36 -2.89
H 1.80 2.48 -3.20
H 0.57 1.66 -0.68
H 2.31 1.70 -1.01
H 1.75 0.18 0.83
H 3.71 -0.29 -0.70
H 2.68 -1.39 -1.60
H 3.60 -1.63 1.30
H 3.89 -2.75 -0.00
H 2.03 -3.75 1.29
H -0.18 -2.99 0.75
H 0.16 -1.30 -1.28
H -0.21 -0.63 2.40
H -2.14 0.57 3.34
H -4.71 2.33 1.28
H -5.00 0.96 2.34
H -3.97 2.28 2.88
H -3.66 1.22 -0.60
H -1.72 0.02 -1.55